**Geometry (calculated, isolated molecules, Å, at the energy minimum)**

CC(=O)c1ncnc(S[C@H]2CCS[C@H]3CCCCN[C@H]3C2)n1, C15H22N4OS2

44
C15H22N4OS2
H -0.323 5.216 -1.815
C -0.152 4.403 -1.105
C 0.198 0.363 0.720
H 0.628 0.994 1.504
H 2.160 -6.526 -0.081
C 0.324 -2.593 -2.340
C -1.143 3.374 1.040
H -2.417 0.799 3.769
C -0.646 1.197 -0.247
H 0.430 3.162 -2.747
C 0.706 -2.774 -0.142
N 1.509 -3.836 -0.320
C -1.714 2.099 0.407
C -1.791 0.790 2.877
N 1.108 -3.618 -2.648
H -1.178 0.490 -0.890
S 0.521 -2.283 1.516
C 1.670 -4.201 -1.585
O 2.930 -5.649 -2.965
H -0.168 -2.087 -3.160
C -0.545 -0.820 1.346
N 0.302 1.936 -1.079
H -1.199 2.844 -2.203
H -1.362 -1.113 0.691
H 1.090 2.232 -0.518
H -0.911 5.464 0.591
H -2.148 4.654 -0.343
H 0.868 4.536 -0.729
H -0.275 -0.592 3.479
C -1.090 -0.559 2.749
H 3.585 -5.526 0.045
H -0.131 3.196 1.416
C -1.135 4.541 0.052
S -2.871 1.205 1.489
H 1.032 -0.009 0.126
C 2.589 -5.387 -1.838
H -1.072 1.601 2.989
C 3.028 -6.169 -0.634
H -1.783 -1.361 3.007
H -2.396 2.408 -0.389
H 3.641 -7.002 -0.962
H -1.756 3.650 1.898
N 0.078 -2.118 -1.118
C -0.190 3.071 -1.853

Rotational constants (GHz): 0.478, 0.118, 0.101

CC(=O)c1ncnc(S[C@H]2CCS[C@@H]3CCCCN[C@H]3C2)n1, C15H22N4OS2

44
C15H22N4OS2
H -1.405 0.520 -2.975
C 0.880 2.568 -2.753
C -1.000 -1.382 4.169
H 0.060 1.140 -0.568
H -0.335 4.218 -3.300
H -0.160 -3.779 5.413
C 2.610 -1.755 -0.979
H -0.790 3.369 -0.887
S 1.135 -2.364 1.156
H 1.740 -0.251 0.286
H 2.434 -2.814 -1.192
H -0.992 2.693 -3.843
C -1.401 3.157 -1.769
C -1.224 -3.570 5.506
N -1.360 -0.106 4.007
C -0.498 3.182 -2.998
N -1.396 0.631 -1.971
H 1.316 3.064 -1.879
H 3.830 -1.254 -2.685
H 0.747 0.533 -3.465
H -1.711 -4.071 4.670
C 2.836 -1.029 -2.301
C 0.961 1.054 -2.523
C -1.469 -2.091 5.431
H 3.510 -1.694 -0.366
H -2.463 1.720 -0.557
H -1.609 -3.941 6.450
H 2.121 -1.350 -3.059
S 2.730 0.770 -2.182
C -2.138 1.825 -1.595
H 1.532 2.802 -3.595
H -2.143 3.956 -1.824
N -0.148 -0.156 1.962
H -1.173 1.470 2.698
C 1.435 -1.181 -0.191
C -0.025 0.524 -1.469
C 0.178 -0.931 -1.029
H 0.157 -1.596 -1.898
C 0.149 -1.428 2.236
O -2.004 -1.458 6.307
H -0.707 -1.170 -0.445
C -0.906 0.438 2.886
H -3.042 1.831 -2.204
N -0.263 -2.095 3.327

Rotational constants (GHz): 0.423, 0.130, 0.107

CC(=O)c1ncno1, C4H4N2O2

12
C4H4N2O2
C 0.533 1.111 -0.182
C 1.397 0.589 -1.289
O -1.183 0.497 1.439
H 2.009 1.399 -1.671
O 0.538 2.250 0.216
N -0.501 -1.147 0.133
C -0.384 0.107 0.446
H -1.841 -2.565 1.069
H 0.776 0.171 -2.080
C -1.463 -1.559 1.019
H 2.023 -0.222 -0.917
N -1.906 -0.630 1.818

Rotational constants (GHz): 5.167, 1.675, 1.275

CC(=O)c1nn(C(=O)c2nnno2)c2c(F)cccc12, C11H6FN5O3

26
C11H6FN5O3
N 4.248 0.701 -2.193
C -1.321 -0.330 0.545
N 3.576 -0.335 -1.569
C 2.283 -0.448 0.557
C -1.656 1.133 -1.610
O 2.829 -1.024 1.452
F 0.817 -2.060 2.946
C -0.919 1.824 -2.718
C -0.254 -1.581 2.324
N 0.459 0.404 -0.663
O -2.865 1.135 -1.506
C -0.848 0.412 -0.592
C -1.507 -1.863 2.824
C -2.593 -0.615 1.049
C 3.054 0.238 -0.535
N 0.906 -0.329 0.400
H -3.471 -0.240 0.549
N 4.140 1.777 -1.581
H -0.350 1.095 -3.295
H -1.570 -2.467 3.716
C -0.156 -0.800 1.170
H -0.202 2.534 -2.307
C -2.666 -1.384 2.194
H -1.635 2.332 -3.355
H -3.627 -1.629 2.620
O 3.327 1.522 -0.423

Rotational constants (GHz): 0.494, 0.290, 0.189